Vibrations, computed (isolated molecules, harmonic):

CC(=O)[C@]1(Cl)NC[C@@H]2CCCCCC[C@@H]2O1, C12H20ClNO2:

Harmonic vibrations (cm^-1): 63, 72, 90, 117, 130, 138, 153, 179, 192, 230, 267, 281, 297, 327, 334, 342, 380, 415, 437, 466, 494, 520, 527, 584, 630, 638, 674, 734, 752, 796, 813, 827, 860, 884, 911, 929, 962, 970, 984, 1002, 1009, 1047, 1050, 1080, 1098, 1108, 1139, 1144, 1152, 1156, 1183, 1212, 1234, 1249, 1265, 1291, 1309, 1314, 1322, 1341, 1353, 1370, 1377, 1385, 1398, 1401, 1403, 1411, 1413, 1417, 1437, 1469, 1479, 1481, 1486, 1495, 1497, 1506, 1509, 1523, 1533, 1790, 3006, 3016, 3020, 3027, 3032, 3042, 3047, 3050, 3055, 3057, 3058, 3058, 3072, 3086, 3100, 3105, 3123, 3135, 3174, 3586
Zero-point energy: 197.4 kcal/mol
Entropy at 298.15 K (vibrations below 60 cm^-1 counted as 60): 518.3 J/(mol K)
Rotational constants (GHz): 0.864, 0.310, 0.294

CC(=O)[C@]1(F)C[C@@]2(P(C)C)N[C@H](COc3cnc[nH]3)C[C@H]21, C14H21FN3O2P:

Harmonic vibrations (cm^-1): 16, 36, 38, 50, 57, 82, 85, 98, 139, 144, 158, 176, 185, 209, 213, 237, 249, 260, 268, 294, 316, 318, 348, 371, 392, 427, 480, 487, 510, 534, 564, 586, 615, 645, 664, 672, 674, 687, 699, 731, 780, 800, 808, 815, 826, 874, 883, 895, 905, 919, 921, 939, 965, 970, 986, 1010, 1015, 1024, 1060, 1067, 1072, 1092, 1099, 1125, 1134, 1144, 1161, 1177, 1197, 1233, 1238, 1267, 1269, 1274, 1276, 1306, 1310, 1313, 1334, 1346, 1358, 1387, 1398, 1405, 1421, 1440, 1454, 1463, 1466, 1467, 1471, 1477, 1480, 1481, 1483, 1493, 1534, 1631, 1775, 2989, 3026, 3035, 3046, 3052, 3053, 3057, 3110, 3113, 3118, 3120, 3122, 3123, 3125, 3130, 3138, 3170, 3264, 3279, 3526, 3678
Zero-point energy: 215.7 kcal/mol
Entropy at 298.15 K (vibrations below 60 cm^-1 counted as 60): 640.7 J/(mol K)
Rotational constants (GHz): 0.515, 0.165, 0.139

CC(=O)[C@]1(N(C)C)[C@](O)(C(F)F)[C@](N)(CN)O[C@@]1(C)S, C11H21F2N3O3S:

Harmonic vibrations (cm^-1): 55, 97, 104, 119, 127, 134, 153, 161, 166, 180, 192, 195, 222, 242, 252, 261, 267, 273, 287, 295, 310, 317, 322, 328, 333, 349, 368, 370, 377, 401, 406, 446, 460, 490, 531, 551, 568, 585, 596, 612, 708, 719, 740, 813, 851, 869, 898, 909, 924, 938, 952, 959, 991, 1014, 1030, 1041, 1061, 1091, 1099, 1101, 1123, 1126, 1134, 1144, 1163, 1171, 1187, 1202, 1213, 1224, 1244, 1247, 1292, 1342, 1346, 1376, 1398, 1402, 1410, 1426, 1435, 1448, 1453, 1470, 1476, 1486, 1491, 1502, 1508, 1512, 1517, 1520, 1541, 1653, 1666, 1753, 2694, 2983, 3016, 3060, 3062, 3062, 3064, 3079, 3100, 3109, 3126, 3138, 3141, 3178, 3178, 3193, 3480, 3512, 3559, 3564, 3600
Zero-point energy: 211.2 kcal/mol
Entropy at 298.15 K (vibrations below 60 cm^-1 counted as 60): 611.2 J/(mol K)
Rotational constants (GHz): 0.400, 0.350, 0.298